Conformers, computed (gas phase, atoms numbered as in the SMILES, hydrogens last, ±0.1 kcal/mol)

N[C@@H]1c2nnnc(F)c2C[C@H](S)[C@@H]1CS(N)(=O)=O:

conformer	shape	relative energy (kcal/mol)
1	H19-N1-C2-C3 -157°; C10-C11-S12-H25 -98°; C11-C13-C14-S15 167°; C13-C14-S15-N16 -55°; C14-S15-N16-H29 123°; hydrogen bond N1-H···O17 2.27 Å	0.00
2	H19-N1-C2-C3 -67°; C10-C11-S12-H25 63°; C11-C13-C14-S15 75°; C13-C14-S15-N16 177°; C14-S15-N16-H29 117°	0.51
3	H19-N1-C2-C3 -52°; C10-C11-S12-H25 166°; C11-C13-C14-S15 170°; C13-C14-S15-N16 93°; C14-S15-N16-H29 -38°; hydrogen bond N16-H···N1 2.07 Å	0.66
4	H19-N1-C2-C3 -37°; C10-C11-S12-H25 73°; C11-C13-C14-S15 169°; C13-C14-S15-N16 -170°; C14-S15-N16-H29 -117°; hydrogen bond N1-H···O17 2.25 Å	0.85
5	H19-N1-C2-C3 59°; C10-C11-S12-H25 159°; C11-C13-C14-S15 58°; C13-C14-S15-N16 51°; C14-S15-N16-H29 108°	0.92

N[C@@H]1c2nnnc(F)c2C[C@H](S)[C@H]1CS(N)(=O)=O:

conformer	shape	relative energy (kcal/mol)
1	H19-N1-C2-C3 -149°; C10-C11-S12-H25 -55°; C11-C13-C14-S15 71°; C13-C14-S15-N16 -167°; C14-S15-N16-H29 -123°; hydrogen bond N1-H···O17 2.30 Å; hydrogen bond N1-H···N4 2.21 Å	0.00
2	H19-N1-C2-C3 78°; C10-C11-S12-H25 -82°; C11-C13-C14-S15 -118°; C13-C14-S15-N16 -178°; C14-S15-N16-H29 -118°	1.72
3	H19-N1-C2-C3 -35°; C10-C11-S12-H25 -57°; C11-C13-C14-S15 66°; C13-C14-S15-N16 81°; C14-S15-N16-H29 109°; hydrogen bond N1-H···N4 2.22 Å	1.74
4	H19-N1-C2-C3 -40°; C10-C11-S12-H25 48°; C11-C13-C14-S15 -162°; C13-C14-S15-N16 -92°; C14-S15-N16-H29 -151°; hydrogen bond N16-H···N1 2.10 Å	2.49
5	H19-N1-C2-C3 -145°; C10-C11-S12-H25 159°; C11-C13-C14-S15 180°; C13-C14-S15-N16 40°; C14-S15-N16-H29 74°; hydrogen bond N1-H···O18 2.04 Å; hydrogen bond N1-H···N4 2.16 Å; hydrogen bond N16-H···N1 2.15 Å	2.79

CCOc1cc(C)cc2onc(CC)c12:

conformer	shape	relative energy (kcal/mol)
1	C1-C2-O3-C4 180°; C2-O3-C4-C5 0°; N11-C12-C13-C14 107°	0.00
2	C1-C2-O3-C4 -179°; C2-O3-C4-C5 -1°; N11-C12-C13-C14 -2°	0.64
3	C1-C2-O3-C4 79°; C2-O3-C4-C5 4°; N11-C12-C13-C14 0°	1.83

CC[C@@H]1CN(C(C)C)CCO1:

conformer	shape	relative energy (kcal/mol)
1	C1-C2-C3-C4 -178°; C4-N5-C6-C7 -55°; C2 on C3 equatorial; C6 on N5 equatorial	0.00
2	C1-C2-C3-C4 -178°; C4-N5-C6-C7 179°; C2 on C3 equatorial; C6 on N5 equatorial	0.02
3	C1-C2-C3-C4 -65°; C4-N5-C6-C7 -55°; C2 on C3 equatorial; C6 on N5 equatorial	0.47
4	C1-C2-C3-C4 -65°; C4-N5-C6-C7 179°; C2 on C3 equatorial; C6 on N5 equatorial	0.52
5	C1-C2-C3-C4 178°; C4-N5-C6-C7 179°; C2 on C3 axial; C6 on N5 equatorial	2.24